## Electron affinities of radicals (computed, isolated molecules, 298.15 K, machine-learned potential, ±0.5 kcal/mol)

radical: anion | electron affinity (kcal/mol)
[NH]C(=O)C(N)C(=O)NCO: [NH-]C(=O)C(N)C(=O)NCO | 79.5
N[C](C(N)=O)C(=O)NCO: NC(=O)[C-](N)C(=O)NCO | 48.0
NC(=O)C(N)C(=O)[N]CO: NC(=O)C(N)C(=O)[N-]CO | 82.5
NC(=O)C(N)C(=O)NC[O]: NC(=O)C(N)C(=O)NC[O-] | 59.9
[NH]C(=O)C(N)C(=O)NC[N+](=O)[O-]: [NH-]C(=O)C(N)C(=O)NC[N+](=O)[O-] | 87.3
N[C](C(N)=O)C(=O)NC[N+](=O)[O-]: NC(=O)[C-](N)C(=O)NC[N+](=O)[O-] | 54.1
NC(=O)C(N)C(=O)[N]C[N+](=O)[O-]: NC(=O)C(N)C(=O)[N-]C[N+](=O)[O-] | 92.7
[NH]C(=O)C(N)C(=O)NCc1ccccc1: [NH-]C(=O)C(N)C(=O)NCc1ccccc1 | 75.2
N[C](C(N)=O)C(=O)NCc1ccccc1: NC(=O)[C-](N)C(=O)NCc1ccccc1 | 45.1
[NH]C(C(N)=O)C(=O)NCc1ccccc1: [NH-]C(C(N)=O)C(=O)NCc1ccccc1 | 44.9
NC(=O)C(N)C(=O)[N]Cc1ccccc1: NC(=O)C(N)C(=O)[N-]Cc1ccccc1 | 80.2
[NH]C(=O)CNC(=O)C(N)Br: [NH-]C(=O)CNC(=O)C(N)Br | 82.8
NC(=O)[CH]NC(=O)C(N)Br: NC(=O)[CH-]NC(=O)C(N)Br | 43.9
NC(=O)C[N]C(=O)C(N)Br: NC(=O)C[N-]C(=O)C(N)Br | 86.4
[NH]C(=O)CNC(=O)C(N)C(=O)O: [NH-]C(=O)CNC(=O)C(N)C(=O)O | 86.7
NC(=O)[CH]NC(=O)C(N)C(=O)O: NC(=O)[CH-]NC(=O)C(N)C(=O)O | 47.1
NC(=O)C[N]C(=O)C(N)C(=O)O: NC(=O)C[N-]C(=O)C(N)C(=O)O | 95.1
N[C](C(=O)O)C(=O)NCC(N)=O: NC(=O)CNC(=O)[C-](N)C(=O)O | 61.1
NC(=O)CNC(=O)C(N)C([O])=O: NC(=O)CNC(=O)C(N)C(=O)[O-] | 107.3
[NH]C(=O)CNC(=O)C(N)C(F)(F)F: [NH-]C(=O)CNC(=O)C(N)C(F)(F)F | 80.5
NC(=O)[CH]NC(=O)C(N)C(F)(F)F: NC(=O)[CH-]NC(=O)C(N)C(F)(F)F | 42.9
NC(=O)C[N]C(=O)C(N)C(F)(F)F: NC(=O)C[N-]C(=O)C(N)C(F)(F)F | 87.9
N[C](C(=O)NCC(N)=O)C(F)(F)F: NC(=O)CNC(=O)[C-](N)C(F)(F)F | 51.4
[NH]C(C(=O)NCC(N)=O)C(F)(F)F: [NH-]C(C(=O)NCC(N)=O)C(F)(F)F | 62.7
[NH]C(=O)CNC(=O)C(N)C(N)=O: [NH-]C(=O)CNC(=O)C(N)C(N)=O | 80.3
NC(=O)[CH]NC(=O)C(N)C(N)=O: NC(=O)[CH-]NC(=O)C(N)C(N)=O | 40.7
NC(=O)C[N]C(=O)C(N)C(N)=O: NC(=O)C[N-]C(=O)C(N)C(N)=O | 86.8
N[C](C(N)=O)C(=O)NCC(N)=O: NC(=O)CNC(=O)[C-](N)C(N)=O | 52.3
[NH]C(=O)C(N)C(=O)NCC(N)=O: [NH-]C(=O)C(N)C(=O)NCC(N)=O | 90.5
[NH]C(=O)CNC(=O)C(N)C1CC1: [NH-]C(=O)CNC(=O)C(N)C1CC1 | 78.4
NC(=O)[CH]NC(=O)C(N)C1CC1: NC(=O)[CH-]NC(=O)C(N)C1CC1 | 37.0
NC(=O)C[N]C(=O)C(N)C1CC1: NC(=O)C[N-]C(=O)C(N)C1CC1 | 78.4
N[C](C(=O)NCC(N)=O)C1CC1: NC(=O)CNC(=O)[C-](N)C1CC1 | 32.0
[NH]C(=O)CNC(=O)C(N)C=O: [NH-]C(=O)CNC(=O)C(N)C=O | 79.0
NC(=O)[CH]NC(=O)C(N)C=O: NC(=O)[CH-]NC(=O)C(N)C=O | 38.4
NC(=O)C[N]C(=O)C(N)C=O: NC(=O)C[N-]C(=O)C(N)C=O | 86.0
N[C](C=O)C(=O)NCC(N)=O: NC(=O)CNC(=O)[C-](N)C=O | 59.1
[NH]C(=O)CNC(=O)C(N)CCl: [NH-]C(=O)CNC(=O)C(N)CCl | 80.6
NC(=O)[CH]NC(=O)C(N)CCl: NC(=O)[CH-]NC(=O)C(N)CCl | 38.5
NC(=O)C[N]C(=O)C(N)CCl: NC(=O)C[N-]C(=O)C(N)CCl | 83.8
[NH]C(CCl)C(=O)NCC(N)=O: [NH-]C(CCl)C(=O)NCC(N)=O | 50.1
[NH]C(=O)CNC(=O)C(N)CO: [NH-]C(=O)CNC(=O)C(N)CO | 80.3
NC(=O)[CH]NC(=O)C(N)CO: NC(=O)[CH-]NC(=O)C(N)CO | 39.3
NC(=O)C[N]C(=O)C(N)CO: NC(=O)C[N-]C(=O)C(N)CO | 83.8
N[C](CO)C(=O)NCC(N)=O: NC(=O)CNC(=O)[C-](N)CO | 41.0
[NH]C(CO)C(=O)NCC(N)=O: [NH-]C(CO)C(=O)NCC(N)=O | 57.4
[NH]C(=O)CNC(=O)C(N)Cc1ccccc1: [NH-]C(=O)CNC(=O)C(N)Cc1ccccc1 | 78.8
NC(=O)[CH]NC(=O)C(N)Cc1ccccc1: NC(=O)[CH-]NC(=O)C(N)Cc1ccccc1 | 38.0
NC(=O)C[N]C(=O)C(N)Cc1ccccc1: NC(=O)C[N-]C(=O)C(N)Cc1ccccc1 | 81.9
N[C](Cc1ccccc1)C(=O)NCC(N)=O: NC(=O)CNC(=O)[C-](N)Cc1ccccc1 | 39.2